**Reaction thermochemistry (computed, isolated molecules, 298.15 K, machine-learned potential, ±0.6 kcal/mol)**

reaction	type	reaction enthalpy (kcal/mol)	ΔG (kcal/mol)
C=CCNCO + methane, C = propene, C=CC + CNCO	exchange of groups with methane	3.9	1.5
C#CC1CC(S)C(=O)O1 + chlorine, ClCl = C#CC1(Cl)CC(S)C(=O)O1 + hydrogen chloride, Cl	chlorination of a saturated carbon	-28.0	-27.5
Cc1oc(C#N)cc1N + methane, C = hydrogen cyanide, C#N + Cc1cc(N)c(C)o1	exchange of groups with methane	5.4	5.1
FC(F)n1ncnn1 + chlorine, ClCl = FC(F)n1nnc(Cl)n1 + hydrogen chloride, Cl	chlorination of the aromatic ring	-24.3	-23.8
Fc1ncncn1 + nitric acid, O[N+](=O)[O-] = O=[N+]([O-])c1ncnc(F)n1 + water, O	nitration of the aromatic ring with nitric acid	-20.3	-19.5
CC(=O)NC=CC#N + water, O = CC(=O)NC=CC(N)=O	addition of water to the C≡N bond	-21.9	-10.6
FC1CCN(C2CC2)C1 + hydrogen, [H][H] = CC(C)N1CCC(F)C1	opening of the three-membered ring with hydrogen	-37.2	-29.1
CC(O)C(O)C1CO1 + water, O = CC(O)C(O)C(O)CO	opening of the epoxide with water	-25.0	-13.3
COC(C)C=O + methylamine, CN = CN=CC(C)OC + water, O	imine formation with methylamine	-6.0	-4.7
N#CCSCC#N + chlorine, ClCl = N#CCSC(Cl)C#N + hydrogen chloride, Cl	chlorination of a saturated carbon	-21.0	-20.9
OCC(CO)C1CCC1 + chlorine, ClCl = OCC(Cl)(CO)C1CCC1 + hydrogen chloride, Cl	chlorination of a saturated carbon	-34.2	-33.5
CC=CCC#N + bromine, BrBr = CC(Br)C(Br)CC#N	addition of bromine to the C=C bond	-27.6	-15.8